Computed positions (Å), molecules relaxed and distorted. Atoms in the order of the SMILES, hydrogens last

**C=CC/C=C\[C@H](O)[C@H]1CO1**

2.229 eV higher:
{"atoms": ["C", "C", "C", "C", "C", "C", "O", "C", "C", "O", "H", "H", "H", "H", "H", "H", "H", "H", "H", "H", "H", "H"],
 "positions": [[0.678, -2.62, 0.526], [-0.218, -2.655, -0.303], [-0.446, -1.587, -1.435], [0.594, -0.658, -1.517], [0.475, 0.674, -1.048], [-0.632, 1.305, -0.288], [-0.663, 2.698, -0.709], [-0.198, 1.218, 1.204], [0.481, 2.158, 1.831], [-0.914, 2.142, 2.043], [0.718, -3.373, 1.331], [1.45, -1.818, 0.491], [-0.982, -3.421, -0.3], [-0.537, -2.082, -2.317], [-1.442, -1.176, -1.288], [1.461, -0.943, -2.069], [1.456, 1.323, -1.261], [-1.516, 0.817, -0.51], [-1.234, 3.093, 0.057], [-0.333, 0.101, 1.577], [1.051, 1.885, 2.716], [0.94, 3.065, 1.289]]}

Relaxed:
{"atoms": ["C", "C", "C", "C", "C", "C", "O", "C", "C", "O", "H", "H", "H", "H", "H", "H", "H", "H", "H", "H", "H", "H"],
 "positions": [[0.706, -2.584, 0.563], [-0.287, -2.626, -0.324], [-0.526, -1.62, -1.419], [0.559, -0.598, -1.562], [0.535, 0.654, -1.099], [-0.569, 1.282, -0.309], [-0.666, 2.64, -0.686], [-0.279, 1.163, 1.173], [0.525, 2.161, 1.867], [-0.91, 2.16, 1.983], [0.806, -3.348, 1.32], [1.44, -1.79, 0.551], [-1.001, -3.441, -0.278], [-0.63, -2.163, -2.362], [-1.492, -1.141, -1.245], [1.455, -0.927, -2.074], [1.39, 1.3, -1.258], [-1.518, 0.772, -0.499], [-1.181, 3.073, 0.005], [-0.329, 0.156, 1.573], [1.045, 1.887, 2.775], [0.929, 2.992, 1.304]]}

**CC1=NCCO1**

0.312 eV higher:
{"atoms": ["C", "C", "N", "C", "C", "O", "H", "H", "H", "H", "H", "H", "H"],
 "positions": [[0.751, 0.175, -2.0], [0.329, 0.053, -0.583], [1.09, -0.077, 0.423], [0.215, -0.095, 1.602], [-1.208, -0.14, 1.026], [-1.152, 0.112, -0.361], [0.291, -0.61, -2.597], [0.424, 1.133, -2.402], [1.832, 0.103, -2.062], [0.441, -0.958, 2.225], [0.397, 0.802, 2.193], [-1.677, -1.117, 1.136], [-1.869, 0.626, 1.42]]}

Relaxed:
{"atoms": ["C", "C", "N", "C", "C", "O", "H", "H", "H", "H", "H", "H", "H"],
 "positions": [[0.751, 0.175, -2.0], [0.329, 0.053, -0.583], [1.09, -0.077, 0.423], [0.215, -0.095, 1.602], [-1.208, -0.14, 1.026], [-1.018, 0.107, -0.381], [0.291, -0.61, -2.597], [0.424, 1.133, -2.402], [1.832, 0.103, -2.062], [0.441, -0.958, 2.225], [0.397, 0.802, 2.193], [-1.677, -1.117, 1.136], [-1.869, 0.626, 1.42]]}